Heats of reaction (computed, isolated molecules, 298.15 K, ±3 kJ/mol)

reaction: type | ΔH (kJ/mol)
CCC(C)CC(Cl)CO + hydrogen chloride, Cl = CCC(C)CCCO + chlorine, ClCl: reverse of the chlorination of a saturated carbon | 140.1
N#Cc1ccc(SCCl)s1 + hydrogen chloride, Cl = CSc1ccc(C#N)s1 + chlorine, ClCl: reverse of the chlorination of a saturated carbon | 111.1